## Reaction energies (computed, isolated molecules, 298.15 K, from a machine-learned potential, ±3 kJ/mol)

reaction                                                                                                  type                                                 reaction enthalpy (kJ/mol)  ΔG (kJ/mol)
CC(=O)CC(=O)c1ccccc1 + C#N (hydrogen cyanide) -> CC(=O)CC(O)(C#N)c1ccccc1                                 addition of hydrogen cyanide to the carbonyl group   -42                         6
CC(=O)CC(=O)c1ccccc1 + ClCl (chlorine) -> CC(=O)CC(=O)c1ccc(Cl)cc1 + Cl (hydrogen chloride)               chlorination of the aromatic ring                    -123                        -120
CC(=O)CC(=O)c1ccccc1 + ClCl (chlorine) -> CC(=O)C(Cl)C(=O)c1ccccc1 + Cl (hydrogen chloride)               chlorination of a saturated carbon                   -102                        -98
CC(=O)CC(=O)c1ccccc1 + O (water) -> CC(O)(O)CC(=O)c1ccccc1                                                hydration of the carbonyl group                      -31                         21
O=[N+]([O-])C=CCBr + O (water) -> O=[N+]([O-])C(O)CCBr                                                    addition of water to the C=C bond                    -67                         -19
O=[N+]([O-])C=CCBr + Br (hydrogen bromide) -> O=[N+]([O-])CC(Br)CBr                                       addition of hydrogen bromide to the C=C bond         -73                         -27
O=[N+]([O-])C=CCBr + Cl (hydrogen chloride) -> O=[N+]([O-])C(Cl)CCBr                                      addition of hydrogen chloride to the C=C bond        -53                         -7
O=[N+]([O-])C=CCBr + C (methane) -> C=C[N+](=O)[O-] + CCBr (bromoethane)                                  exchange of groups with methane                      12                          5
O=CC=Cc1ccc(Cl)cc1 + ClCl (chlorine) -> O=CC=Cc1ccc(Cl)c(Cl)c1 + Cl (hydrogen chloride)                   chlorination of the aromatic ring                    -112                        -110
O=CC=Cc1ccc(Cl)cc1 + O (water) -> O=CC(O)Cc1ccc(Cl)cc1                                                    addition of water to the C=C bond                    -23                         26
O=CC=Cc1ccc(Cl)cc1 + NO (hydroxylamine) -> ON=CC=Cc1ccc(Cl)cc1 + O (water)                                oxime formation                                      -58                         -52
O=CC=Cc1ccc(Cl)cc1 + Br (hydrogen bromide) -> O=CC(Br)Cc1ccc(Cl)cc1                                       addition of hydrogen bromide to the C=C bond         -41                         5
CN(C)c1ccnc(Cl)n1 + ClCl (chlorine) -> CN(CCl)c1ccnc(Cl)n1 + Cl (hydrogen chloride)                       chlorination of a saturated carbon                   -130                        -124
CN(C)c1ccnc(Cl)n1 + O[N+](=O)[O-] (nitric acid) -> CN(C)c1nc(Cl)ncc1[N+](=O)[O-] + O (water)              nitration of the aromatic ring with nitric acid      -93                         -83
CN(C)c1ccnc(Cl)n1 + ClCl (chlorine) -> CN(C)c1cc(Cl)nc(Cl)n1 + Cl (hydrogen chloride)                     chlorination of the aromatic ring                    -128                        -126
CN(C)c1ccnc(Cl)n1 + ClCl (chlorine) -> CN(C)c1nc(Cl)ncc1Cl + Cl (hydrogen chloride)                       chlorination of the aromatic ring                    -95                         -90
CCOc1cccc(OCC2CCCO2)c1 + ClCl (chlorine) -> ClCCOc1cccc(OCC2CCCO2)c1 + Cl (hydrogen chloride)             chlorination of a saturated carbon                   -113                        -111
CCOc1cccc(OCC2CCCO2)c1 + O[N+](=O)[O-] (nitric acid) -> CCOc1cc(OCC2CCCO2)cc([N+](=O)[O-])c1 + O (water)  nitration of the aromatic ring with nitric acid      -131                        -125
CCOc1cccc(OCC2CCCO2)c1 + C (methane) -> CC1CCCO1 + CCOc1cccc(OC)c1                                        exchange of groups with methane                      20                          7
CCOc1cccc(OCC2CCCO2)c1 + ClCl (chlorine) -> CCOc1ccc(Cl)c(OCC2CCCO2)c1 + Cl (hydrogen chloride)           chlorination of the aromatic ring                    -115                        -114
CSCC=CC(=O)CC=O + OO (hydrogen peroxide) -> CS(=O)CC=CC(=O)CC=O + O (water)                               oxidation of the sulfur atom with hydrogen peroxide  -212                        -205
CSCC=CC(=O)CC=O + C#N (hydrogen cyanide) -> CSCC=CC(O)(C#N)CC=O                                           addition of hydrogen cyanide to the carbonyl group   -37                         14
CSCC=CC(=O)CC=O + CO (methanol) -> COC(O)CC(=O)C=CCSC                                                     addition of methanol to the carbonyl group           -61                         -4
CSCC=CC(=O)CC=O + C=CC=C (1,3-butadiene) -> CSCC1CC=CCC1C(=O)CC=O                                         Diels-Alder reaction with 1,3-butadiene              -152                        -90